Calculated conformers (isolated molecules, atoms numbered as in the SMILES, hydrogens last, from a machine-learned potential, ±0.4 kJ/mol)

**CS[C@H]1CCC=C1[Si](C)(C)C**

conformer	shape	relative energy (kJ/mol)
1	C1-S2-C3-C4 -60°; C6-C7-Si8-C9 -31°	0.0
2	C1-S2-C3-C4 75°; C6-C7-Si8-C9 -26°	3.1
3	C1-S2-C3-C4 77°; C6-C7-Si8-C9 90°	3.1
4	C1-S2-C3-C4 75°; C6-C7-Si8-C9 -17°	3.2

**CS[C@H]1CCC=C1c1ccc(Cl)cc1**

conformer	shape	relative energy (kJ/mol)
1	C1-S2-C3-C4 -62°; C6-C7-C8-C9 -162°	0.0
2	C1-S2-C3-C4 77°; C6-C7-C8-C9 -15°	0.4
3	C1-S2-C3-C4 179°; C6-C7-C8-C9 -144°	5.2
4	C1-S2-C3-C4 62°; C6-C7-C8-C9 -147°	6.3

**CS[C@H]1CCC=C1c1ccc([N+](=O)[O-])cc1**

conformer	shape	relative energy (kJ/mol)
1	C1-S2-C3-C4 77°; C6-C7-C8-C9 -15°; C10-C11-N12-O13 -178°	0.0
2	C1-S2-C3-C4 -61°; C6-C7-C8-C9 18°; C10-C11-N12-O13 1°	0.2
3	C1-S2-C3-C4 -59°; C6-C7-C8-C9 -12°; C10-C11-N12-O13 179°	0.3
4	C1-S2-C3-C4 -178°; C6-C7-C8-C9 -145°; C10-C11-N12-O13 -180°	5.9
5	C1-S2-C3-C4 63°; C6-C7-C8-C9 32°; C10-C11-N12-O13 1°	6.0

**C[Si](C)(C)C1=CCC[C@H]1C1CC1**

conformer	shape	relative energy (kJ/mol)
1	C1-Si2-C5-C6 -119°; C8-C9-C10-C11 -148°	0.0
2	C1-Si2-C5-C6 138°; C8-C9-C10-C11 -82°	1.5
3	C1-Si2-C5-C6 8°; C8-C9-C10-C11 -43°	8.3
4	C1-Si2-C5-C6 25°; C8-C9-C10-C11 -43°	8.4
5	C1-Si2-C5-C6 171°; C8-C9-C10-C11 75°	10.5